## Calculated geometry (isolated molecules, Å, at the energy minimum)

34
C11H18N4Si
C -0.733 3.877 -1.158
H -0.344 -2.104 2.945
H -3.699 2.614 -0.860
H 0.590 0.458 1.436
H 4.139 -3.818 -1.661
C 0.804 0.077 -0.505
C 1.088 -3.486 0.399
H 0.374 -4.296 0.322
C 1.759 -1.260 1.303
C 3.268 -3.713 -1.063
H -1.078 -1.458 1.483
N 1.333 -0.674 -1.493
H -0.717 3.870 -2.248
H -1.101 -3.196 1.775
H -1.533 1.253 1.776
H 1.998 -1.111 2.356
C -0.502 -2.295 1.882
H 1.986 -1.440 -1.437
C -1.244 2.221 1.358
Si -1.277 2.213 -0.518
N 0.775 -0.365 -2.691
C -0.123 0.895 -1.129
H 2.696 -1.480 0.793
H 0.271 4.123 -0.811
N 1.236 0.009 0.808
H -0.261 2.493 1.748
H -3.358 0.886 -0.703
H -1.954 2.956 1.740
N -0.084 0.574 -2.472
H -1.411 4.668 -0.832
C -2.994 1.824 -1.125
H -2.988 1.720 -2.210
C 0.803 -2.417 1.162
C 2.282 -3.616 -0.370

Structure: C#C/C=C(/C)CNc1[nH]nnc1[Si](C)(C)C

20
C7H9NO2S
H 2.174 -0.064 -1.950
H -0.526 3.035 1.117
C -0.028 -1.322 -1.556
H -2.010 -0.483 1.631
H 0.531 -1.559 -2.452
H 1.151 2.993 1.073
C -1.471 -0.732 0.730
S 0.303 1.052 1.692
N 0.294 2.491 0.887
H -2.901 -2.168 0.034
C -1.237 -1.965 -1.312
H -1.607 -2.694 -2.018
H 1.704 1.361 -1.018
C 0.495 -0.378 -0.675
C 1.810 0.277 -0.985
C -0.260 -0.096 0.474
O 1.673 0.785 1.994
O -0.684 1.094 2.723
H 2.549 0.046 -0.222
C -1.962 -1.672 -0.166

Structure: Cc1ccccc1S(N)(=O)=O